# Computed geometry (isolated molecules, Å, at the energy minimum)

15
C6H6N2O
C 1.1047 2.4729 1.2006
H -1.1136 -2.2988 -0.9583
H -1.7684 -1.8433 0.6128
C 0.9258 1.1997 0.6048
H -1.1781 1.0269 0.8113
N 1.2412 3.5148 1.6905
C -0.2010 -0.5905 -0.1153
H -2.2168 -0.3878 -1.7409
O -2.4886 -0.7262 -0.8846
H 2.8998 0.5397 -0.0576
C 1.1273 -0.7783 -0.4355
H 1.5323 -1.6396 -0.9378
N -0.3114 0.6105 0.5194
C -1.3976 -1.4508 -0.3331
C 1.8443 0.3509 0.0236

Structure: N#Cc1ccc(CO)[nH]1

19
C7H10OS
C -0.9281 -0.5853 1.8688
H 1.5360 -2.1805 -0.2970
C 1.1937 -0.3305 0.6484
H -0.6562 -1.5394 2.3036
S -0.1204 1.0562 -3.8598
C -0.3048 -0.3201 0.5286
H -2.1280 -0.0089 3.4875
C -0.6060 1.2423 -1.2358
H 3.0305 -1.3232 0.3687
O -0.7740 0.9430 0.0704
C -0.0406 0.4950 -2.1910
H 0.3985 -0.4710 -2.0011
C 1.9615 -1.3278 0.2175
H 1.6189 0.5228 1.1639
C -1.7294 0.2539 2.5190
H -2.0014 1.2089 2.0962
H 1.1913 1.2490 -4.0506
H -1.0204 2.2147 -1.4629
H -0.6210 -1.0991 -0.1745

Structure: C=CC(C=C)O/C=C/S